## Computed effects of one substituent (gas phase, 298.15 K, ±2 kJ/mol)

### Bond dissociation enthalpy

| substituent | molecule | product | bond dissociation enthalpy (kJ/mol) |
| --- | --- | --- | --- |
| dimethylamino | COCOc1cccc(N(C)C)c1 | COCOc1c[c]cc(N(C)C)c1 + [H] | 469 |
| cyclopropyl | COCOc1cccc(C2CC2)c1 | COCOc1c[c]cc(C2CC2)c1 + [H] | 470 |
| methyl | COCOc1cccc(C)c1 | COCOc1c[c]cc(C)c1 + [H] | 470 |
| tert-butyl | COCOc1cccc(C(C)(C)C)c1 | COCOc1c[c]cc(C(C)(C)C)c1 + [H] | 470 |
| hydroxymethyl | COCOc1cccc(CO)c1 | COCOc1c[c]cc(CO)c1 + [H] | 470 |
| ethyl | CCc1cccc(OCOC)c1 | CCc1c[c]cc(OCOC)c1 + [H] | 470 |
| aminomethyl | COCOc1cccc(CN)c1 | COCOc1c[c]cc(CN)c1 + [H] | 470 |
| H | COCOc1ccccc1 | COCOc1c[c]ccc1 + [H] | 470 |
| methylthio | COCOc1cccc(SC)c1 | COCOc1c[c]cc(SC)c1 + [H] | 470 |
| methoxy | COCOc1cccc(OC)c1 | COCOc1c[c]cc(OC)c1 + [H] | 471 |
| benzyl | COCOc1cccc(Cc2ccccc2)c1 | COCOc1c[c]cc(Cc2ccccc2)c1 + [H] | 471 |
| mercapto | COCOc1cccc(S)c1 | COCOc1c[c]cc(S)c1 + [H] | 471 |
| bromo | COCOc1cccc(Br)c1 | COCOc1c[c]cc(Br)c1 + [H] | 471 |
| ethynyl | C#Cc1cccc(OCOC)c1 | C#Cc1c[c]cc(OCOC)c1 + [H] | 472 |
| carbamoyl | COCOc1cccc(C(N)=O)c1 | COCOc1c[c]cc(C(N)=O)c1 + [H] | 472 |
| fluoro | COCOc1cccc(F)c1 | COCOc1c[c]cc(F)c1 + [H] | 472 |
| acetoxy | COCOc1cccc(OC(C)=O)c1 | COCOc1c[c]cc(OC(C)=O)c1 + [H] | 473 |
| trifluoromethyl | COCOc1cccc(C(F)(F)F)c1 | COCOc1c[c]cc(C(F)(F)F)c1 + [H] | 474 |
| cyano | COCOc1cccc(C#N)c1 | COCOc1c[c]cc(C#N)c1 + [H] | 474 |
| nitro | COCOc1cccc([N+](=O)[O-])c1 | COCOc1c[c]cc([N+](=O)[O-])c1 + [H] | 474 |

### Diels-Alder reaction with 1,3-butadiene with C=CC=C

| substituent | molecule | product | reaction enthalpy (kJ/mol) |
| --- | --- | --- | --- |
| methoxycarbonyl | C=CC(=O)OCC(=O)OC | COC(=O)COC(=O)C1CC=CCC1 | -170 |
| methylsulfinyl | C=CC(=O)OCS(C)=O | CS(=O)COC(=O)C1CC=CCC1 | -167 |
| cyanomethyl | C=CC(=O)OCCC#N | N#CCCOC(=O)C1CC=CCC1 | -167 |
| formyl | C=CC(=O)OCC=O | O=CCOC(=O)C1CC=CCC1 | -167 |
| 4-aminophenyl | C=CC(=O)OCc1ccc(N)cc1 | Nc1ccc(COC(=O)C2CC=CCC2)cc1 | -166 |
| chloromethyl | C=CC(=O)OCCCl | O=C(OCCCl)C1CC=CCC1 | -166 |
| phenyl | C=CC(=O)OCc1ccccc1 | O=C(OCc1ccccc1)C1CC=CCC1 | -166 |
| 4-chlorophenyl | C=CC(=O)OCc1ccc(Cl)cc1 | O=C(OCc1ccc(Cl)cc1)C1CC=CCC1 | -166 |
| chloro | C=CC(=O)OCCl | O=C(OCCl)C1CC=CCC1 | -165 |
| fluoro | C=CC(=O)OCF | O=C(OCF)C1CC=CCC1 | -165 |
| propargyl | C#CCCOC(=O)C=C | C#CCCOC(=O)C1CC=CCC1 | -165 |
| isopropyl | C=CC(=O)OCC(C)C | CC(C)COC(=O)C1CC=CCC1 | -164 |
| ethynyl | C#CCOC(=O)C=C | C#CCOC(=O)C1CC=CCC1 | -164 |
| tert-butyl | C=CC(=O)OCC(C)(C)C | CC(C)(C)COC(=O)C1CC=CCC1 | -164 |
| 2-oxopropyl | C=CC(=O)OCCC(C)=O | CC(=O)CCOC(=O)C1CC=CCC1 | -164 |
| fluoromethyl | C=CC(=O)OCCF | O=C(OCCF)C1CC=CCC1 | -163 |
| hydroxymethyl | C=CC(=O)OCCO | O=C(OCCO)C1CC=CCC1 | -163 |
| dihydroxyboryl | C=CC(=O)OCB(O)O | O=C(OCB(O)O)C1CC=CCC1 | -162 |
| trifluoromethoxy | C=CC(=O)OCOC(F)(F)F | O=C(OCOC(F)(F)F)C1CC=CCC1 | -161 |
| amino | C=CC(=O)OCN | NCOC(=O)C1CC=CCC1 | -159 |

### Proton affinity

| substituent | molecule | product | proton affinity (kJ/mol) |
| --- | --- | --- | --- |
| chloromethyl | CN(C)C(=O)C(=O)CCl | CN(C)C(=[OH+])C(=O)CCl | 867 |
| amino | CN(C)C(=O)C(N)=O | CN(C)C(=[OH+])C(N)=O | 874 |
| 4-(trifluoromethyl)phenyl | CN(C)C(=O)C(=O)c1ccc(C(F)(F)F)cc1 | CN(C)C(=[OH+])C(=O)c1ccc(C(F)(F)F)cc1 | 877 |
| H | CN(C)C(=O)C=O | CN(C)C(=[OH+])C=O | 878 |
| ethyl | CCC(=O)C(=O)N(C)C | CCC(=O)C(=[OH+])N(C)C | 889 |
| benzyl | CN(C)C(=O)C(=O)Cc1ccccc1 | CN(C)C(=[OH+])C(=O)Cc1ccccc1 | 901 |
| 4-methoxyphenyl | COc1ccc(C(=O)C(=O)N(C)C)cc1 | COc1ccc(C(=O)C(=[OH+])N(C)C)cc1 | 913 |